Geometry of CC(=O)Nc1ccc(CN)[nH]1, C7H11N3O (computed, gas phase, Å, at the energy minimum)

22
CC(=O)Nc1ccc(CN)[nH]1
N 0.506 0.148 -0.028
H 3.231 0.926 -0.588
N 2.952 0.488 1.412
C -0.932 1.739 -0.635
H 0.839 -0.757 0.263
H -2.672 -0.324 -0.698
H 2.981 2.381 0.369
O -0.461 -2.371 0.201
H 3.948 0.429 1.574
C -1.545 -1.929 -0.148
H 0.604 3.365 -0.531
N -1.752 -0.612 -0.421
C 1.212 1.326 -0.046
H 2.535 0.886 2.244
C 2.670 1.338 0.254
C 0.348 2.326 -0.419
H -2.616 -3.386 -1.255
C -0.785 0.397 -0.376
H -1.841 2.235 -0.930
H -3.682 -2.265 -0.395
H -2.792 -3.522 0.490
C -2.748 -2.818 -0.336

Rotational constants (GHz): 2.124, 0.665, 0.518